Calculated forces (±0.009 eV/Å), one bond to hydrogen stretched or pressed. Atoms in the order of the SMILES, hydrogens last

molecule              bond    relaxed length (Å)  length (Å)  force on H, away from its neighbour (eV/Å)  energy above the relaxed shape (eV)
CCC[C@@H](CO)OC(C)=O  O6–H21  0.965               0.850       8.701                                       0.437